Calculated conformers of O=[N+]([O-])c1ccc([C@H]2CC[C@@H]2[SiH3])cc1 (gas phase, atoms numbered as in the SMILES, hydrogens last, from a machine-learned potential, ±0.1 kcal/mol):

| conformer | shape | relative energy (kcal/mol) |
| --- | --- | --- |
| 1 | O1-N2-C4-C5 0°; C6-C7-C8-C9 128° | 0.00 |
| 2 | O1-N2-C4-C5 0°; C6-C7-C8-C9 -127° | 0.19 |
| 3 | O1-N2-C4-C5 0°; C6-C7-C8-C9 -42° | 1.19 |